## Proton affinities (calculated, gas phase, 298.15 K, from a machine-learned potential, ±0.02 eV)

### C=C(COC=CCl)c1ccco1

ion formed	atom	proton affinity (eV)
C=C(C[OH+]C=CCl)c1ccco1	O	8.437

### CSC1CCN(Cl)C(=O)C1

ion formed	atom	proton affinity (eV)
CSC1CCN(Cl)C(=[OH+])C1	O	9.285
C[SH+]C1CCN(Cl)C(=O)C1	S	8.442

### NCCC(=O)C=CCc1ccccc1

ion formed	atom	proton affinity (eV)
[NH3+]CCC(=O)C=CCc1ccccc1	N	9.985

### C=Cc1c[nH]c(CN)n1

ion formed	atom	proton affinity (eV)
C=Cc1c[nH]c(CN)[nH+]1	N	10.151
C=Cc1c[nH]c(C[NH3+])n1	N	9.584

### CSCC=NCC(C)C

ion formed	atom	proton affinity (eV)
CSCC=[NH+]CC(C)C	N	9.916
C[SH+]CC=NCC(C)C	S	8.731

### C=CC(SC=COc1ccccc1)C1CC1

ion formed	atom	proton affinity (eV)
C=CC([SH+]C=COc1ccccc1)C1CC1	S	9.164
C=CC(SC=C[OH+]c1ccccc1)C1CC1	O	8.509